Calculated positions (Å), a relaxed molecule. Atoms in the order of the SMILES, hydrogens last

**O=S1(=O)CCC=C1OC(F)(F)F**

atom x y z
O1 -1.722 1.777 -1.138
S2 -0.671 0.830 -1.334
O3 -0.660 0.001 -2.500
C4 0.931 1.576 -1.092
C5 1.733 0.599 -0.228
C6 0.758 -0.244 0.553
C7 -0.489 -0.204 0.097
O8 -1.635 -0.843 0.467
C9 -1.560 -1.767 1.459
F10 -0.718 -2.752 1.160
F11 -1.154 -1.229 2.606
F12 -2.762 -2.266 1.623
H13 0.752 2.516 -0.575
H14 1.360 1.759 -2.073
H15 2.360 -0.045 -0.846
H16 2.391 1.146 0.444
H17 1.084 -0.856 1.379